## Conformers (computed, isolated molecules, atoms numbered as in the SMILES, hydrogens last, machine-learned potential, ±0.1 kcal/mol)

### CCc1ccc(/N=C/[C@H]2CC[C@H]3OCNC[C@@H]3C2)cc1

conformer	shape	relative energy (kcal/mol)
1	C1-C2-C3-C4 91°; C5-C6-N7-C8 -45°; N7-C8-C9-C10 -132°; C8 on C9 axial; O13 on C12 equatorial; C16 on C17 equatorial; C11 on C12 equatorial; C18 on C17 equatorial	0.00
2	C1-C2-C3-C4 94°; C5-C6-N7-C8 47°; N7-C8-C9-C10 10°; C8 on C9 axial; O13 on C12 equatorial; C16 on C17 equatorial; C11 on C12 equatorial; C18 on C17 equatorial	0.02
3	C1-C2-C3-C4 -79°; C5-C6-N7-C8 -136°; N7-C8-C9-C10 122°	2.14
4	C1-C2-C3-C4 86°; C5-C6-N7-C8 -46°; N7-C8-C9-C10 118°	2.16
5	C1-C2-C3-C4 -14°; C5-C6-N7-C8 136°; N7-C8-C9-C10 81°; C8 on C9 axial; O13 on C12 equatorial; C16 on C17 equatorial; C11 on C12 equatorial; C18 on C17 equatorial	2.52

### CCc1ccc(/N=C/c2ccc([C@H](N)C(=O)OC(C)C)o2)c(S)n1

conformer	shape	relative energy (kcal/mol)
1	C1-C2-C3-C4 -109°; C5-C6-N7-C8 -41°; N7-C8-C9-C10 175°; C11-C12-C13-N14 -16°; C12-C13-N14-H36 -71°	0.00
2	C1-C2-C3-C4 -105°; C5-C6-N7-C8 -39°; N7-C8-C9-C10 178°; C11-C12-C13-N14 89°; C12-C13-N14-H36 173°	0.95
3	C1-C2-C3-C4 1°; C5-C6-N7-C8 -39°; N7-C8-C9-C10 175°; C11-C12-C13-N14 -14°; C12-C13-N14-H36 -70°	1.29
4	C1-C2-C3-C4 -106°; C5-C6-N7-C8 -124°; N7-C8-C9-C10 -180°; C11-C12-C13-N14 -112°; C12-C13-N14-H36 -51°	2.10
5	C1-C2-C3-C4 108°; C5-C6-N7-C8 123°; N7-C8-C9-C10 -178°; C11-C12-C13-N14 113°; C12-C13-N14-H36 -72°	2.48

### CCc1ccc(NC(=O)[C@]23CCCC[C@H]2CCCCO3)nn1

conformer	shape	relative energy (kcal/mol)
1	C1-C2-C3-C4 89°; C5-C6-N7-C8 -2°; C6-N7-C8-O9 -2°; N7-C8-C10-C11 -82°; C8 on C10 axial; O20 on C10 equatorial; C16 on C15 axial	0.00
2	C1-C2-C3-C4 -173°; C5-C6-N7-C8 -2°; C6-N7-C8-O9 -2°; N7-C8-C10-C11 -82°; C8 on C10 axial; O20 on C10 equatorial; C16 on C15 axial	0.61
3	C1-C2-C3-C4 -91°; C5-C6-N7-C8 -7°; C6-N7-C8-O9 4°; N7-C8-C10-C11 -87°; C8 on C10 equatorial; O20 on C10 axial; C16 on C15 equatorial	1.27
4	C1-C2-C3-C4 -93°; C5-C6-N7-C8 -4°; C6-N7-C8-O9 2°; N7-C8-C10-C11 -104°; C8 on C10 equatorial; O20 on C10 axial; C16 on C15 equatorial; hydrogen bond N7-H···O20 2.05 Å	1.58
5	C1-C2-C3-C4 85°; C5-C6-N7-C8 -4°; C6-N7-C8-O9 3°; N7-C8-C10-C11 -105°; C8 on C10 equatorial; O20 on C10 axial; C16 on C15 equatorial; hydrogen bond N7-H···O20 2.05 Å	1.58

### CCc1ccc(NC(=O)[C@]23CCCC[C@@H]2CCCCO3)nn1

conformer	shape	relative energy (kcal/mol)
1	C1-C2-C3-C4 -87°; C5-C6-N7-C8 -5°; C6-N7-C8-O9 1°; N7-C8-C10-C11 -83°; C8 on C10 axial; O20 on C10 equatorial; C16 on C15 equatorial	0.00
2	C1-C2-C3-C4 94°; C5-C6-N7-C8 -3°; C6-N7-C8-O9 1°; N7-C8-C10-C11 -116°; C8 on C10 axial; O20 on C10 equatorial; C16 on C15 equatorial; hydrogen bond N7-H···O20 1.96 Å	0.24
3	C1-C2-C3-C4 -84°; C5-C6-N7-C8 0°; C6-N7-C8-O9 1°; N7-C8-C10-C11 -98°; hydrogen bond N7-H···O20 2.07 Å	3.51
4	C1-C2-C3-C4 -175°; C5-C6-N7-C8 -1°; C6-N7-C8-O9 0°; N7-C8-C10-C11 -98°; hydrogen bond N7-H···O20 2.07 Å	4.13

### CCc1ccc(NCc2ccon2)cc1

conformer	shape	relative energy (kcal/mol)
1	C1-C2-C3-C4 -84°; C5-C6-N7-C8 -166°; C6-N7-C8-C9 -80°; N7-C8-C9-C10 -37°	0.00
2	C1-C2-C3-C4 82°; C5-C6-N7-C8 -166°; C6-N7-C8-C9 -79°; N7-C8-C9-C10 -37°	0.02
3	C1-C2-C3-C4 88°; C5-C6-N7-C8 -148°; C6-N7-C8-C9 69°; N7-C8-C9-C10 -65°	0.28
4	C1-C2-C3-C4 -90°; C5-C6-N7-C8 -163°; C6-N7-C8-C9 176°; N7-C8-C9-C10 58°	0.49

### CCc1ccc(NN)c2cc(Cl)ncc12

conformer	shape	relative energy (kcal/mol)
1	C1-C2-C3-C4 -100°; C5-C6-N7-N8 -16°; C6-N7-N8-H24 -36°	0.00
2	C1-C2-C3-C4 1°; C5-C6-N7-N8 -16°; C6-N7-N8-H24 -36°	0.41
3	C1-C2-C3-C4 100°; C5-C6-N7-N8 -12°; C6-N7-N8-H24 151°	0.82
4	C1-C2-C3-C4 -100°; C5-C6-N7-N8 -11°; C6-N7-N8-H24 -91°	0.82
5	C1-C2-C3-C4 0°; C5-C6-N7-N8 -11°; C6-N7-N8-H24 150°	1.29